Computed acidities (isolated molecules, 298.15 K, ±0.5 kcal/mol)

N#CC(O)C[N+](=O)[O-]:

ion formed: atom; deprotonation enthalpy (kcal/mol)
N#CC(O)[CH-][N+](=O)[O-]: C; 333.3
N#CC([O-])C[N+](=O)[O-]: O; 341.1

N#CC(O)Cc1ccc([N+](=O)[O-])cc1:

N#CC([O-])Cc1ccc([N+](=O)[O-])cc1: O; 342.7
N#C[C-](O)Cc1ccc([N+](=O)[O-])cc1: C; 360.4